Computed conformers (gas phase, atoms numbered as in the SMILES, hydrogens last, machine-learned potential, ±0.4 kJ/mol)

C1CN[C@@H]2NCN[C@@H]3OCC[C@@]23C1:

conformer	shape	relative energy (kJ/mol)
1	N5 on C4 axial; C11 on C12 axial; C8 on C12 equatorial; N3 on C4 equatorial; O9 on C8 equatorial; C11 on C12 equatorial; C13 on C12 axial	0.00
2	differs in other angles	23.30

CCO[C@@H](O/N=C\c1snnc1O)Oc1nnno1:

conformer	shape	relative energy (kJ/mol)
1	C1-C2-O3-C4 175°; C2-O3-C4-O5 88°; O3-C4-O5-N6 -164°; C4-O5-N6-C7 -175°; N6-C7-C8-S9 1°	0.00
2	C1-C2-O3-C4 -73°; C2-O3-C4-O5 104°; O3-C4-O5-N6 -167°; C4-O5-N6-C7 -174°; N6-C7-C8-S9 0°	1.49
3	C1-C2-O3-C4 -162°; C2-O3-C4-O5 -52°; O3-C4-O5-N6 -163°; C4-O5-N6-C7 -171°; N6-C7-C8-S9 0°	1.55
4	C1-C2-O3-C4 -177°; C2-O3-C4-O5 -50°; O3-C4-O5-N6 -75°; C4-O5-N6-C7 169°; N6-C7-C8-S9 1°	6.14
5	C1-C2-O3-C4 175°; C2-O3-C4-O5 79°; O3-C4-O5-N6 -163°; C4-O5-N6-C7 -174°; N6-C7-C8-S9 2°	11.12

C=CC1(C=C)C[C@@H]1Cl:

conformer	shape	relative energy (kJ/mol)
1	C1-C2-C3-C4 -137°; C2-C3-C4-C5 122°	0.00
2	C1-C2-C3-C4 -129°; C2-C3-C4-C5 -85°	5.55
3	C1-C2-C3-C4 120°; C2-C3-C4-C5 -79°	9.81